Conformers (calculated, isolated molecules, atoms numbered as in the SMILES, hydrogens last, ±0.4 kJ/mol)

CC(=O)O[C@H]1N[C@H]1[Si](C)(C)C:

{"conformer": "1", "shape": "C1-C2-O4-C5 -175°; C2-O4-C5-N6 87°; N6-C7-Si8-C9 26°", "relative_energy_kj_per_mol": 0.0}
{"conformer": "2", "shape": "C1-C2-O4-C5 178°; C2-O4-C5-N6 -167°; N6-C7-Si8-C9 22°", "relative_energy_kj_per_mol": 3.6}
{"conformer": "3", "shape": "C1-C2-O4-C5 179°; C2-O4-C5-N6 -174°; N6-C7-Si8-C9 137°", "relative_energy_kj_per_mol": 5.4}
{"conformer": "4", "shape": "C1-C2-O4-C5 179°; C2-O4-C5-N6 94°; N6-C7-Si8-C9 134°", "relative_energy_kj_per_mol": 7.2}
{"conformer": "5", "shape": "C1-C2-O4-C5 -179°; C2-O4-C5-N6 96°; N6-C7-Si8-C9 136°", "relative_energy_kj_per_mol": 7.3}

CC(=O)O[C@H]1N[C@@H]1[Si](C)(C)C:

{"conformer": "1", "shape": "C1-C2-O4-C5 -176°; C2-O4-C5-N6 90°; N6-C7-Si8-C9 -41°", "relative_energy_kj_per_mol": 0.0}
{"conformer": "2", "shape": "C1-C2-O4-C5 -179°; C2-O4-C5-N6 -157°; N6-C7-Si8-C9 -161°", "relative_energy_kj_per_mol": 0.9}
{"conformer": "3", "shape": "C1-C2-O4-C5 178°; C2-O4-C5-N6 -165°; N6-C7-Si8-C9 -170°", "relative_energy_kj_per_mol": 3.0}
{"conformer": "4", "shape": "C1-C2-O4-C5 178°; C2-O4-C5-N6 97°; N6-C7-Si8-C9 -168°", "relative_energy_kj_per_mol": 5.5}

CC(=O)O[C@H]1N[C@H]1c1ccc([N+](=O)[O-])cc1:

{"conformer": "1", "shape": "C1-C2-O4-C5 178°; C2-O4-C5-N6 -158°; N6-C7-C8-C9 -25°; C10-C11-N12-O13 179°", "relative_energy_kj_per_mol": 0.0}
{"conformer": "2", "shape": "C1-C2-O4-C5 -179°; C2-O4-C5-N6 100°; N6-C7-C8-C9 152°; C10-C11-N12-O13 -1°", "relative_energy_kj_per_mol": 8.4}
{"conformer": "3", "shape": "C1-C2-O4-C5 180°; C2-O4-C5-N6 97°; N6-C7-C8-C9 142°; C10-C11-N12-O13 -1°", "relative_energy_kj_per_mol": 8.4}